## Computed bond dissociation enthalpy by substituent (gas phase, 298.15 K, ±0.02 eV)

substituent: molecule, product, bond dissociation enthalpy (eV)
methylthio: CSc1ccco1 (2-methylthiofuran), CSc1c[c]co1 + [H], 5.187
cyclopropyl: c1coc(C2CC2)c1 (2-cyclopropylfuran), [c]1coc(C2CC2)c1 + [H], 5.189
ethyl: CCc1ccco1 (2-ethylfuran), CCc1c[c]co1 + [H], 5.190
methyl: Cc1ccco1 (2-methylfuran), Cc1c[c]co1 + [H], 5.192
4-aminophenyl: Nc1ccc(-c2ccco2)cc1 (2-(4-aminophenyl)furan), Nc1ccc(-c2c[c]co2)cc1 + [H], 5.194
diazomethyl: [N-]=[N+]=Cc1ccco1 (2-diazomethylfuran), [N-]=[N+]=Cc1c[c]co1 + [H], 5.199
phosphonooxy: O=P(O)(O)Oc1ccco1 (2-phosphonooxyfuran), O=P(O)(O)Oc1c[c]co1 + [H], 5.199
2-hydroxyethyl: OCCc1ccco1 (2-(2-hydroxyethyl)furan), OCCc1c[c]co1 + [H], 5.200
propynyl: CC#Cc1ccco1 (2-propynylfuran), CC#Cc1c[c]co1 + [H], 5.200
chloromethyl: ClCc1ccco1 (2-chloromethylfuran), ClCc1c[c]co1 + [H], 5.202
2-furyl: c1coc(-c2ccco2)c1 (2-(2-furyl)furan), [c]1coc(-c2ccco2)c1 + [H], 5.205
2-thienyl: c1coc(-c2cccs2)c1 (2-(2-furyl)thiophene), [c]1coc(-c2cccs2)c1 + [H], 5.207
4-(trifluoromethyl)phenyl: FC(F)(F)c1ccc(-c2ccco2)cc1 (2-(4-(trifluoromethyl)phenyl)furan), FC(F)(F)c1ccc(-c2c[c]co2)cc1 + [H], 5.213
4-cyanophenyl: N#Cc1ccc(-c2ccco2)cc1 (2-(4-cyanophenyl)furan), N#Cc1ccc(-c2c[c]co2)cc1 + [H], 5.216
carboxy: O=C(O)c1ccco1 (2-carboxyfuran), O=C(O)c1c[c]co1 + [H], 5.219
4-nitrophenyl: O=[N+]([O-])c1ccc(-c2ccco2)cc1 (2-(4-nitrophenyl)furan), O=[N+]([O-])c1ccc(-c2c[c]co2)cc1 + [H], 5.219
sulfooxy: O=S(=O)(O)Oc1ccco1 (2-sulfooxyfuran), O=S(=O)(O)Oc1c[c]co1 + [H], 5.224
difluoromethyl: FC(F)c1ccco1 (2-difluoromethylfuran), FC(F)c1c[c]co1 + [H], 5.225
nitro: O=[N+]([O-])c1ccco1 (2-nitrofuran), O=[N+]([O-])c1c[c]co1 + [H], 5.230
trifluoromethyl: FC(F)(F)c1ccco1 (2-trifluoromethylfuran), FC(F)(F)c1c[c]co1 + [H], 5.231

chloro: NCCC(Cl)Cl, [CH2]CN + Cl[CH]Cl, 3.864
2-oxopropyl: CC(=O)CC(Cl)CCN, CC(=O)C[CH]Cl + [CH2]CN, 3.872
H: NCCCCl, [CH2]CN + [CH2]Cl, 3.881
benzyl: NCCC(Cl)Cc1ccccc1, [CH2]CN + Cl[CH]Cc1ccccc1, 3.895
aminomethyl: NCCC(Cl)CN, [CH2]CN + NC[CH]Cl, 3.896
difluoromethyl: NCCC(Cl)C(F)F, [CH2]CN + FC(F)[CH]Cl, 3.965

methyl: Cc1cccc(NC(=O)CO)c1, Cc1cccc([NH])c1 + O=[C]CO, 3.710
H: O=C(CO)Nc1ccccc1, O=[C]CO + [NH]c1ccccc1, 3.712
benzyl: O=C(CO)Nc1cccc(Cc2ccccc2)c1, O=[C]CO + [NH]c1cccc(Cc2ccccc2)c1, 3.715
ethyl: CCc1cccc(NC(=O)CO)c1, CCc1cccc([NH])c1 + O=[C]CO, 3.717
acetoxy: CC(=O)Oc1cccc(NC(=O)CO)c1, CC(=O)Oc1cccc([NH])c1 + O=[C]CO, 3.721
aminomethyl: NCc1cccc(NC(=O)CO)c1, [NH]c1cccc(CN)c1 + O=[C]CO, 3.723
phenyl: O=C(CO)Nc1cccc(-c2ccccc2)c1, O=[C]CO + [NH]c1cccc(-c2ccccc2)c1, 3.724
methylthio: CSc1cccc(NC(=O)CO)c1, CSc1cccc([NH])c1 + O=[C]CO, 3.726
ethynyl: C#Cc1cccc(NC(=O)CO)c1, C#Cc1cccc([NH])c1 + O=[C]CO, 3.733
bromo: O=C(CO)Nc1cccc(Br)c1, O=[C]CO + [NH]c1cccc(Br)c1, 3.733
cyclopropyl: O=C(CO)Nc1cccc(C2CC2)c1, O=[C]CO + [NH]c1cccc(C2CC2)c1, 3.734
mercapto: O=C(CO)Nc1cccc(S)c1, O=[C]CO + [NH]c1cccc(S)c1, 3.736
fluoro: O=C(CO)Nc1cccc(F)c1, O=[C]CO + [NH]c1cccc(F)c1, 3.737
amino: Nc1cccc(NC(=O)CO)c1, [NH]c1cccc(N)c1 + O=[C]CO, 3.737
acetyl: CC(=O)c1cccc(NC(=O)CO)c1, CC(=O)c1cccc([NH])c1 + O=[C]CO, 3.742
dimethylamino: CN(C)c1cccc(NC(=O)CO)c1, CN(C)c1cccc([NH])c1 + O=[C]CO, 3.751
trifluoromethyl: O=C(CO)Nc1cccc(C(F)(F)F)c1, O=[C]CO + [NH]c1cccc(C(F)(F)F)c1, 3.757
methylsulfonyl: CS(=O)(=O)c1cccc(NC(=O)CO)c1, CS(=O)(=O)c1cccc([NH])c1 + O=[C]CO, 3.763
cyano: N#Cc1cccc(NC(=O)CO)c1, N#Cc1cccc([NH])c1 + O=[C]CO, 3.774
nitro: O=C(CO)Nc1cccc([N+](=O)[O-])c1, O=[C]CO + [NH]c1cccc([N+](=O)[O-])c1, 3.781